**Calculated tautomers (gas phase, 298.15 K, machine-learned potential, ±1.9 kJ/mol)**

| tautomer A | tautomer B | ΔH (A to B) (kJ/mol) | ΔG (A to B) (kJ/mol) | B at equilibrium (%) |
| --- | --- | --- | --- | --- |
| COC(=O)C(O)CB(O)O | COC(O)C(O)=CB(O)O | 95 | 94 | <1 |
| COC(=O)C(O)CB(O)O | COC(O)=C(O)CB(O)O | 120 | 117 | <1 |
| COC(=O)C(O)CB(O)O | COC(O)C(=O)CB(O)O | 51 | 52 | <1 |